Computed geometry of CCCC(C)(C)[C@]1(F)[C@@H](C)[C@@H](OC(=O)c2cnnnc2)O[C@H]1O, C15H22FN3O4 (isolated molecules, Å, at the energy minimum)

45
C15H22FN3O4
H -2.973 -4.723 -2.840
H 1.253 3.113 0.018
C 2.182 0.951 1.526
H -0.412 3.098 0.590
H 2.667 0.663 0.590
C 0.720 1.371 1.242
H -0.808 -2.775 0.738
C -2.535 -2.620 -3.003
H -0.761 1.403 -2.013
H 0.105 1.821 3.267
H 3.155 2.879 1.593
H 1.844 2.937 3.703
C 0.613 2.852 0.860
C -3.046 -1.462 -3.557
C 2.750 2.338 3.637
C -0.158 1.124 2.474
F -1.162 0.874 -0.137
O -0.761 -1.479 -1.999
H -1.860 -1.409 0.354
C -3.284 -3.762 -3.223
O 1.263 -0.429 -1.842
C 0.916 0.842 -1.287
H -0.021 0.118 2.866
N -4.862 -2.585 -4.408
O 0.168 1.612 -2.151
N -4.190 -1.458 -4.246
N -4.426 -3.734 -3.912
C -1.277 -2.693 -2.210
H 0.897 3.477 1.704
H 2.603 1.443 4.243
C 0.499 -1.420 -1.271
H 4.104 1.547 2.189
H 2.169 0.048 2.144
O -0.812 -3.731 -1.812
H 3.554 2.918 4.088
C 3.100 1.974 2.200
H 1.175 -1.251 0.702
C 0.187 0.533 0.059
C 0.255 -0.999 0.173
H -2.545 -0.509 -3.465
H -1.210 1.267 2.237
H 1.857 1.363 -1.147
H -0.999 -1.452 1.885
C -0.926 -1.696 0.829
H 0.991 -2.380 -1.388

Rotational constants (GHz): 0.673, 0.123, 0.119